Calculated positions (Å), displacements from the relaxed shape (Å), forces (kcal/mol/Å, ±0.2) and work on the way back, half of force times distance (kcal/mol), distorted molecules. Atoms in the order of the SMILES, hydrogens last

CO[C@@H](Br)CCS(C)(=O)=O

| atom | x (Å) | y (Å) | z (Å) | dx (Å) | dy (Å) | dz (Å) | Fx (kcal/mol/Å) | Fy (kcal/mol/Å) | Fz (kcal/mol/Å) | work (kcal/mol) |
| --- | --- | --- | --- | --- | --- | --- | --- | --- | --- | --- |
| C1 | -0.646 | 1.343 | 2.621 | -0.019 | 0.029 | 0.027 | 8.3 | 20.3 | -15.5 | 0.0 |
| O2 | -0.297 | 0.133 | 1.955 | 0.045 | 0.068 | -0.021 | -42.7 | -27.4 | 20.4 | 2.1 |
| C3 | 0.909 | 0.015 | 1.406 | 0.003 | 0.008 | -0.013 | 24.9 | 20.2 | 6.7 | -0.1 |
| Br4 | 2.346 | -0.259 | 2.834 | 0.038 | -0.006 | 0.017 | -4.4 | 3.9 | -4.3 | 0.1 |
| C5 | 1.038 | -1.177 | 0.491 | 0.060 | -0.008 | 0.020 | -31.0 | 38.2 | -12.0 | 1.2 |
| C6 | -0.058 | -1.115 | -0.574 | 0.052 | 0.006 | 0.027 | 4.9 | 0.6 | -20.5 | 0.1 |
| S7 | 0.177 | 0.219 | -1.692 | 0.047 | -0.021 | 0.025 | -123.3 | 14.9 | 13.7 | 2.9 |
| C8 | -1.133 | -0.004 | -2.954 | -0.013 | 0.004 | -0.014 | 33.9 | -20.3 | -9.3 | 0.2 |
| O9 | 1.372 | 0.008 | -2.326 | -0.038 | -0.073 | 0.019 | 109.9 | -4.9 | -50.7 | 2.4 |
| O10 | -0.165 | 1.439 | -1.019 | 0.009 | -0.023 | 0.004 | 11.0 | 6.1 | 4.5 | 0.0 |
| H11 | -1.702 | 1.283 | 2.989 | -0.055 | 0.027 | 0.032 | 25.0 | -4.2 | -12.0 | 0.9 |
| H12 | 0.046 | 1.527 | 3.465 | -0.008 | 0.041 | 0.036 | -8.8 | -2.3 | -9.5 | 0.2 |
| H13 | -0.536 | 2.149 | 1.841 | -0.001 | 0.028 | -0.023 | -6.0 | -9.4 | 22.7 | 0.4 |
| H14 | 1.166 | 0.961 | 0.940 | -0.030 | 0.013 | -0.020 | 13.9 | -0.3 | -2.0 | 0.2 |
| H15 | 0.860 | -2.047 | 1.037 | 0.017 | 0.038 | -0.010 | 1.3 | -33.8 | 22.4 | 0.7 |
| H16 | 2.017 | -1.153 | 0.063 | 0.054 | 0.049 | 0.052 | 11.3 | -5.2 | -7.5 | 0.0 |
| H17 | -1.052 | -0.939 | -0.250 | 0.045 | 0.068 | -0.093 | -17.9 | -1.0 | 25.5 | 1.6 |
| H18 | -0.102 | -2.000 | -1.195 | -0.025 | 0.026 | 0.014 | 7.4 | -8.1 | -2.2 | 0.2 |
| H19 | -0.927 | -1.023 | -3.427 | 0.021 | -0.069 | 0.019 | -10.6 | 36.4 | 8.4 | 1.3 |
| H20 | -2.090 | 0.041 | -2.485 | 0.007 | 0.015 | -0.017 | -15.0 | -4.0 | 9.6 | 0.2 |
| H21 | -1.077 | 0.855 | -3.665 | -0.068 | 0.037 | -0.027 | 7.8 | -19.6 | 11.6 | 0.8 |

Sum of the work: 15.5 kcal/mol. Energy above the relaxed shape: 15.5 kcal/mol

C=C(C)C(=O)CC(=O)CC(=O)O

| atom | x (Å) | y (Å) | z (Å) | dx (Å) | dy (Å) | dz (Å) | Fx (kcal/mol/Å) | Fy (kcal/mol/Å) | Fz (kcal/mol/Å) | work (kcal/mol) |
| --- | --- | --- | --- | --- | --- | --- | --- | --- | --- | --- |
| C1 | -2.190 | 1.323 | -1.122 | -0.010 | 0.010 | -0.029 | -2.2 | -0.1 | 54.7 | 0.8 |
| C2 | -1.466 | 1.207 | 0.041 | 0.018 | -0.097 | -0.008 | -27.6 | 31.3 | -5.0 | 1.7 |
| C3 | -2.046 | 1.713 | 1.366 | 0.007 | -0.036 | 0.007 | 5.8 | -8.7 | 3.5 | -0.2 |
| C4 | -0.010 | 0.851 | 0.078 | 0.055 | -0.003 | -0.005 | -57.2 | -12.6 | -39.1 | 1.5 |
| O5 | 0.572 | 0.953 | 1.119 | 0.009 | 0.042 | -0.006 | 29.3 | 0.3 | 15.0 | -0.1 |
| C6 | 0.569 | 0.348 | -1.257 | -0.016 | -0.014 | -0.064 | 42.9 | 18.9 | 85.7 | 3.2 |
| C7 | 1.924 | -0.247 | -0.981 | -0.021 | 0.023 | 0.013 | 6.9 | -24.9 | -3.5 | 0.4 |
| O8 | 2.811 | 0.080 | -1.723 | -0.061 | 0.044 | -0.014 | 25.9 | 1.3 | -3.8 | 0.7 |
| C9 | 2.217 | -1.318 | 0.140 | 0.045 | -0.027 | 0.036 | -77.7 | 37.5 | -25.9 | 2.7 |
| C10 | 1.018 | -2.324 | 0.396 | -0.027 | -0.083 | 0.003 | 18.5 | 132.2 | -59.8 | 5.8 |
| O11 | -0.116 | -2.201 | 0.048 | -0.034 | -0.025 | 0.075 | -29.0 | 3.3 | -17.0 | 0.2 |
| O12 | 1.455 | -3.196 | 1.141 | 0.004 | 0.022 | -0.081 | 4.9 | -145.8 | 102.1 | 5.7 |
| H13 | -3.250 | 1.706 | -1.083 | -0.044 | 0.055 | 0.029 | 32.6 | -13.0 | -6.2 | 1.2 |
| H14 | -1.738 | 0.975 | -2.018 | 0.016 | -0.014 | 0.014 | -2.1 | 0.1 | -19.4 | 0.2 |
| H15 | -3.082 | 2.025 | 1.189 | 0.007 | -0.030 | -0.051 | 5.0 | -3.3 | 5.1 | 0.1 |
| H16 | -2.009 | 0.931 | 2.172 | -0.010 | -0.013 | 0.081 | -1.5 | 15.1 | -19.4 | 0.9 |
| H17 | -1.479 | 2.583 | 1.756 | 0.000 | 0.002 | -0.010 | -5.5 | -12.6 | -7.6 | 0.0 |
| H18 | 0.001 | -0.392 | -1.669 | 0.065 | -0.014 | -0.009 | -43.6 | -41.4 | -22.9 | 1.0 |
| H19 | 0.707 | 1.163 | -1.904 | -0.006 | -0.030 | -0.018 | 3.9 | 22.8 | -22.2 | 0.2 |
| H20 | 2.378 | -0.700 | 1.015 | 0.021 | 0.037 | -0.011 | -2.5 | -6.2 | 10.7 | 0.2 |
| H21 | 3.084 | -1.829 | -0.109 | 0.010 | 0.024 | 0.021 | 35.6 | -21.1 | -11.2 | 0.2 |
| H22 | 0.679 | -3.803 | 1.415 | -0.002 | -0.024 | 0.034 | 37.8 | 27.0 | -13.8 | 0.6 |

Sum of the work: 26.9 kcal/mol. Energy above the relaxed shape: 26.1 kcal/mol

CC#C/N=C\C=C/B(O)O

| atom | x (Å) | y (Å) | z (Å) | dx (Å) | dy (Å) | dz (Å) | Fx (kcal/mol/Å) | Fy (kcal/mol/Å) | Fz (kcal/mol/Å) | work (kcal/mol) |
| --- | --- | --- | --- | --- | --- | --- | --- | --- | --- | --- |
| C1 | -3.744 | 1.532 | -1.307 | 0.058 | -0.078 | 0.069 | 26.8 | -38.0 | -123.1 | 2.0 |
| C2 | -2.495 | 0.660 | -1.392 | 0.144 | -0.068 | 0.016 | -882.3 | 626.3 | 40.5 | 84.5 |
| C3 | -1.689 | 0.100 | -1.423 | -0.017 | 0.099 | 0.004 | 817.9 | -586.8 | -21.9 | 36.0 |
| N4 | -0.756 | -0.854 | -1.522 | -0.095 | 0.021 | 0.051 | 80.1 | -19.0 | 15.2 | 3.6 |
| C5 | 0.324 | -0.874 | -0.752 | -0.005 | 0.002 | -0.007 | -36.5 | 7.2 | 15.3 | 0.0 |
| C6 | 0.477 | 0.078 | 0.478 | 0.010 | 0.052 | 0.089 | -11.7 | -24.7 | -72.5 | 3.9 |
| C7 | 1.517 | 0.017 | 1.324 | 0.024 | -0.004 | 0.060 | 2.2 | 40.3 | 25.0 | -0.7 |
| B8 | 2.852 | -0.970 | 1.250 | 0.104 | -0.058 | -0.043 | -98.2 | 340.5 | 352.1 | 22.6 |
| O9 | 3.666 | -0.941 | 2.354 | -0.006 | -0.123 | 0.057 | 6.6 | 60.0 | 51.8 | 2.2 |
| O10 | 2.974 | -1.765 | 0.482 | 0.005 | 0.079 | 0.155 | 51.9 | -339.8 | -361.7 | 41.3 |
| H11 | -3.849 | 2.201 | -2.276 | 0.010 | 0.003 | 0.015 | 6.3 | -42.7 | 25.7 | -0.2 |
| H12 | -3.704 | 2.322 | -0.710 | 0.056 | 0.026 | -0.177 | 10.8 | 61.0 | 83.9 | 6.3 |
| H13 | -4.677 | 1.002 | -1.230 | 0.042 | -0.025 | 0.067 | -1.4 | -8.5 | 5.3 | -0.3 |
| H14 | 1.059 | -1.719 | -0.904 | -0.047 | -0.111 | 0.018 | -23.3 | 27.2 | 2.7 | 0.9 |
| H15 | -0.343 | 0.838 | 0.418 | -0.003 | 0.097 | -0.089 | 20.1 | -14.9 | 18.0 | 1.6 |
| H16 | 1.383 | 0.864 | 2.124 | -0.044 | 0.096 | 0.072 | 18.2 | -40.3 | -26.5 | 3.3 |
| H17 | 3.453 | -0.161 | 2.975 | -0.013 | -0.011 | 0.024 | 12.6 | -48.6 | -37.6 | 0.3 |
| H18 | 3.710 | -2.356 | 0.340 | -0.069 | -0.022 | -0.153 | 0.0 | 0.8 | 7.7 | 0.6 |

Sum of the work: 208.0 kcal/mol. Energy above the relaxed shape: 173.7 kcal/mol

CC(C)(C)Cc1cccc(C(=O)OO)c1

| atom | x (Å) | y (Å) | z (Å) | dx (Å) | dy (Å) | dz (Å) | Fx (kcal/mol/Å) | Fy (kcal/mol/Å) | Fz (kcal/mol/Å) | work (kcal/mol) |
| --- | --- | --- | --- | --- | --- | --- | --- | --- | --- | --- |
| C1 | 0.435 | -1.810 | -3.127 | -0.128 | 0.049 | -0.081 | 79.6 | -18.0 | 47.6 | 7.5 |
| C2 | -0.016 | -1.255 | -1.745 | 0.024 | 0.045 | 0.014 | -48.0 | -9.9 | -11.8 | 0.9 |
| C3 | 0.290 | -2.074 | -0.544 | -0.068 | 0.122 | 0.045 | 134.7 | -107.5 | -137.8 | 14.2 |
| C4 | -1.545 | -1.312 | -1.837 | 0.015 | -0.039 | 0.049 | -19.9 | 17.3 | -90.3 | 2.7 |
| C5 | 0.563 | 0.093 | -1.561 | 0.044 | -0.035 | 0.009 | -10.3 | 79.8 | -25.1 | 1.7 |
| C6 | -0.033 | 0.882 | -0.413 | -0.074 | 0.032 | -0.071 | 88.7 | -58.3 | 89.6 | 7.4 |
| C7 | -1.145 | 1.642 | -0.271 | -0.040 | -0.005 | 0.102 | -46.2 | -22.0 | -191.5 | 8.8 |
| C8 | -1.568 | 2.207 | 0.840 | -0.002 | -0.091 | 0.073 | -83.3 | 117.4 | -8.2 | 5.6 |
| C9 | -0.775 | 2.217 | 1.945 | 0.112 | 0.051 | -0.025 | -123.1 | 66.9 | 34.0 | 5.6 |
| C10 | 0.253 | 1.445 | 1.969 | -0.012 | 0.065 | -0.042 | 135.8 | -105.7 | 2.4 | 4.3 |
| C11 | 1.059 | 1.172 | 3.209 | 0.014 | -0.026 | -0.043 | 28.0 | -33.7 | -1.8 | -0.7 |
| O12 | 2.095 | 0.448 | 3.334 | 0.024 | -0.119 | -0.033 | -66.1 | 58.1 | 0.1 | 4.3 |
| O13 | 0.397 | 1.744 | 4.202 | -0.085 | -0.083 | -0.103 | 39.8 | 4.2 | 59.3 | 4.9 |
| O14 | 1.365 | 1.641 | 5.581 | 0.095 | 0.021 | 0.095 | 2.4 | -42.5 | -105.8 | 5.4 |
| C15 | 0.677 | 0.702 | 0.843 | -0.048 | -0.032 | -0.023 | -64.8 | 60.1 | -30.1 | -0.9 |
| H16 | 1.600 | -2.005 | -2.969 | -0.050 | -0.107 | 0.013 | -40.7 | 29.5 | -22.9 | 0.7 |
| H17 | 0.139 | -1.122 | -3.956 | -0.156 | 0.116 | -0.053 | 11.1 | -21.8 | 14.7 | 2.5 |
| H18 | 0.230 | -2.878 | -3.212 | 0.033 | -0.008 | 0.022 | -26.6 | 5.8 | -10.8 | 0.6 |
| H19 | 1.485 | -2.239 | -0.594 | 0.043 | -0.007 | -0.120 | -51.6 | 14.5 | 18.8 | 2.3 |
| H20 | 0.024 | -3.110 | -0.852 | 0.020 | 0.103 | -0.091 | -6.9 | 7.8 | 14.2 | 0.3 |
| H21 | -0.023 | -1.914 | 0.367 | 0.051 | -0.069 | 0.019 | -40.8 | 36.0 | 101.4 | 1.3 |
| H22 | -1.928 | -0.663 | -2.775 | -0.055 | -0.023 | -0.056 | 18.1 | -28.6 | 44.5 | 1.4 |
| H23 | -2.097 | -0.957 | -1.012 | -0.066 | -0.059 | -0.034 | -10.7 | 5.9 | 27.5 | 0.3 |
| H24 | -1.838 | -2.363 | -2.113 | 0.101 | -0.084 | -0.043 | 4.7 | 23.4 | 13.0 | 1.0 |
| H25 | 1.724 | 0.101 | -1.498 | 0.115 | 0.038 | 0.046 | -48.0 | -1.0 | -6.1 | 2.9 |
| H26 | 0.157 | 0.727 | -2.401 | -0.098 | 0.013 | 0.053 | 26.8 | -13.6 | -1.2 | 1.4 |
| H27 | -1.729 | 1.766 | -1.463 | -0.087 | 0.003 | -0.157 | 29.3 | -1.7 | 89.8 | 8.3 |
| H28 | -2.430 | 3.066 | 0.676 | 0.024 | 0.155 | -0.039 | 45.6 | -60.2 | 21.3 | 4.5 |
| H29 | -1.237 | 2.741 | 2.771 | -0.001 | 0.074 | -0.088 | 18.6 | 1.4 | 8.0 | 0.3 |
| H30 | 1.977 | 1.023 | 4.909 | -0.012 | -0.044 | -0.206 | -18.3 | 29.3 | 56.3 | 6.3 |
| H31 | 1.575 | 0.212 | 0.914 | -0.051 | 0.073 | -0.020 | 42.1 | -32.8 | 1.1 | 2.3 |

Sum of the work: 108.2 kcal/mol. Energy above the relaxed shape: 114.9 kcal/mol

C=C[C@@H]1CC[C@@H]([SiH3])C1

| atom | x (Å) | y (Å) | z (Å) | dx (Å) | dy (Å) | dz (Å) | Fx (kcal/mol/Å) | Fy (kcal/mol/Å) | Fz (kcal/mol/Å) | work (kcal/mol) |
| --- | --- | --- | --- | --- | --- | --- | --- | --- | --- | --- |
| C1 | 1.142 | 2.402 | -0.370 | 0.164 | -0.161 | 0.083 | 4.8 | 256.1 | -208.0 | 28.9 |
| C2 | 0.983 | 1.681 | 0.574 | 0.009 | -0.145 | -0.084 | -80.0 | 293.1 | 178.8 | 29.1 |
| C3 | 1.118 | 0.519 | 0.786 | -0.070 | 0.176 | 0.030 | 96.8 | -585.9 | 49.2 | 54.2 |
| C4 | 1.291 | -0.363 | -0.548 | -0.148 | -0.003 | 0.030 | 103.9 | -44.7 | 44.7 | 7.0 |
| C5 | -0.152 | -0.746 | -1.091 | -0.195 | -0.138 | 0.099 | 152.2 | 245.2 | -20.7 | 32.8 |
| C6 | -0.909 | -0.389 | -0.057 | 0.062 | 0.021 | -0.028 | -148.2 | -46.6 | 179.6 | 7.6 |
| Si7 | -2.268 | -1.762 | 0.023 | 0.027 | -0.039 | 0.002 | -68.6 | 60.8 | 29.9 | 2.1 |
| C8 | -0.053 | -0.385 | 1.374 | 0.046 | -0.037 | 0.137 | 21.7 | 190.0 | -325.7 | 25.3 |
| H9 | 1.346 | 2.058 | -1.353 | 0.182 | -0.073 | 0.074 | 7.2 | -5.6 | -16.2 | -0.3 |
| H10 | 0.955 | 3.738 | -0.413 | 0.158 | 0.111 | 0.001 | 13.9 | -101.1 | 12.3 | 4.5 |
| H11 | 0.761 | 2.093 | 1.553 | -0.017 | -0.230 | -0.050 | -8.5 | 35.1 | 5.3 | 4.1 |
| H12 | 1.998 | 0.099 | 1.470 | -0.007 | -0.065 | 0.011 | -26.5 | 38.4 | -25.8 | 1.3 |
| H13 | 2.018 | -1.349 | -0.389 | 0.093 | -0.034 | -0.012 | -51.1 | 43.0 | 8.0 | 3.2 |
| H14 | 2.087 | 0.191 | -1.038 | -0.011 | -0.011 | 0.201 | -15.2 | 5.8 | -35.9 | 3.6 |
| H15 | -0.049 | 0.062 | -1.812 | 0.125 | -0.028 | 0.186 | -30.5 | 0.7 | -23.3 | 4.1 |
| H16 | 0.073 | -1.488 | -1.554 | 0.081 | 0.123 | 0.064 | 19.2 | -224.6 | -110.0 | 16.6 |
| H17 | -1.431 | 0.537 | -0.089 | 0.020 | -0.027 | 0.064 | -3.7 | 18.9 | -7.5 | 0.5 |
| H18 | -1.695 | -3.041 | 0.198 | -0.042 | 0.006 | 0.020 | 13.3 | -27.2 | 2.2 | 0.3 |
| H19 | -3.370 | -1.417 | 1.122 | -0.145 | 0.096 | -0.031 | 33.1 | -12.0 | -9.1 | 2.8 |
| H20 | -3.381 | -1.739 | -1.003 | -0.305 | -0.011 | 0.231 | 23.5 | -3.9 | -8.9 | 4.6 |
| H21 | -0.432 | 0.157 | 1.974 | 0.155 | -0.025 | -0.082 | -135.5 | 150.7 | 187.2 | 20.1 |
| H22 | 0.109 | -1.199 | 1.651 | -0.040 | 0.154 | 0.061 | 78.3 | -286.3 | 93.9 | 20.7 |

Sum of the work: 273.0 kcal/mol. Energy above the relaxed shape: 249.3 kcal/mol